Computed conformers (isolated molecules, atoms numbered as in the SMILES, hydrogens last, machine-learned potential, ±0.004 eV)

O=C(O)[C@@H]1C=CCC[C@H]1c1ccc(F)cc1:

conformer	shape	ΔE (eV)
1	O1-C2-O3-H17 -1°; O1-C2-C4-C5 100°; C8-C9-C10-C11 53°	0.000
2	O1-C2-O3-H17 -1°; O1-C2-C4-C5 120°; C8-C9-C10-C11 -77°	0.031
3	O1-C2-O3-H17 -1°; O1-C2-C4-C5 118°; C8-C9-C10-C11 91°	0.031
4	O1-C2-O3-H17 0°; O1-C2-C4-C5 -92°; C8-C9-C10-C11 59°	0.049
5	O1-C2-O3-H17 1°; O1-C2-C4-C5 24°; C8-C9-C10-C11 99°	0.094

O=C(O)[C@@H]1C=CCC[C@H]1c1ccncc1:

conformer	shape	ΔE (eV)
1	O1-C2-O3-H16 0°; O1-C2-C4-C5 102°; C8-C9-C10-C11 -128°	0.000
2	O1-C2-O3-H16 -1°; O1-C2-C4-C5 119°; C8-C9-C10-C11 -79°	0.020
3	O1-C2-O3-H16 0°; O1-C2-C4-C5 -88°; C8-C9-C10-C11 63°	0.053

O=C(O)[C@@H]1CCC=C[C@@H]1B(O)O:

conformer	shape	ΔE (eV)
1	O1-C2-O3-H13 2°; O1-C2-C4-C5 45°; C8-C9-B10-O11 -128°; C9-B10-O11-H22 -9°; C9-B10-O12-H23 180°; hydrogen bond O11-H···O1 1.83 Å	0.000
2	O1-C2-O3-H13 4°; O1-C2-C4-C5 11°; C8-C9-B10-O11 160°; C9-B10-O11-H22 176°; C9-B10-O12-H23 1°	0.079
3	O1-C2-O3-H13 0°; O1-C2-C4-C5 85°; C8-C9-B10-O11 122°; C9-B10-O11-H22 -177°; C9-B10-O12-H23 1°	0.126

O=C(O)[C@@H]1CCC=C[C@@H]1C(F)(F)F:

conformer	shape	ΔE (eV)
1	O1-C2-O3-H14 3°; O1-C2-C4-C5 10°; C8-C9-C10-F11 -63°	0.000
2	O1-C2-O3-H14 -2°; O1-C2-C4-C5 -158°; C8-C9-C10-F11 55°	0.042
3	O1-C2-O3-H14 3°; O1-C2-C4-C5 43°; C8-C9-C10-F11 -60°	0.056
4	O1-C2-O3-H14 -3°; O1-C2-C4-C5 -117°; C8-C9-C10-F11 178°	0.103
5	O1-C2-O3-H14 176°; O1-C2-C4-C5 28°; C8-C9-C10-F11 66°	0.243

O=C(O)[C@@H]1CCC=C[C@H]1C(F)(F)F:

conformer	shape	ΔE (eV)
1	O1-C2-O3-H14 0°; O1-C2-C4-C5 78°; C8-C9-C10-F11 59°	0.000
2	O1-C2-O3-H14 1°; O1-C2-C4-C5 127°; C8-C9-C10-F11 66°	0.015
3	O1-C2-O3-H14 0°; O1-C2-C4-C5 -12°; C8-C9-C10-F11 -56°	0.036
4	O1-C2-O3-H14 177°; O1-C2-C4-C5 76°; C8-C9-C10-F11 -62°	0.226
5	O1-C2-O3-H14 179°; O1-C2-C4-C5 120°; C8-C9-C10-F11 -174°	0.240

O=C(O)[C@@H]1CCC=C[C@@H]1Cc1ccccc1:

conformer	shape	ΔE (eV)
1	O1-C2-O3-H17 0°; O1-C2-C4-C5 6°; C8-C9-C10-C11 62°; C9-C10-C11-C12 -101°	0.000
2	O1-C2-O3-H17 0°; O1-C2-C4-C5 108°; C8-C9-C10-C11 -179°; C9-C10-C11-C12 108°	0.028
3	O1-C2-O3-H17 6°; O1-C2-C4-C5 12°; C8-C9-C10-C11 158°; C9-C10-C11-C12 116°	0.028
4	O1-C2-O3-H17 0°; O1-C2-C4-C5 7°; C8-C9-C10-C11 -62°; C9-C10-C11-C12 78°	0.047